Computed acidities of CCc1ccc(N)c2ccccc12 (gas phase, 298.15 K, ±0.6 kcal/mol)

ion formed	atom	deprotonation enthalpy (kcal/mol)
CCc1ccc([NH-])c2ccccc12	N	359.5